## Reaction enthalpies from bond strengths, calculated (gas phase, 298.15 K, bond dissociation enthalpies in kcal/mol, from a machine-learned potential, ±0.5 kcal/mol)

O=CC(=O)c1ccco1 + hydrogen sulfide (S) → O=CS + 2-formylfuran (O=Cc1ccco1): ΔH -1.1 kcal/mol
  broken: C-C in O=CC(=O)c1ccco1 73.2, S-H in hydrogen sulfide (S) 90.9
  formed: C-S in O=CS 73.9, C-H in 2-formylfuran (O=Cc1ccco1) 91.3